A relaxed molecule: calculated positions (Å); atoms in the order of the SMILES, hydrogens last

C[Si](C)(C)C[C@@H](Cl)Oc1ccccc1:

atom x y z
C1 -1.548 -0.845 2.111
Si2 -1.766 0.762 1.193
C3 -2.199 0.434 -0.595
C4 -3.113 1.774 1.999
C5 -0.174 1.788 1.255
C6 0.820 1.392 0.198
Cl7 2.328 2.403 0.321
O8 1.128 0.048 0.371
C9 1.702 -0.646 -0.667
C10 2.117 -0.075 -1.865
C11 2.660 -0.897 -2.850
C12 2.797 -2.262 -2.647
C13 2.387 -2.817 -1.437
C14 1.841 -2.014 -0.447
H15 -1.253 -0.668 3.146
H16 -0.777 -1.457 1.643
H17 -2.478 -1.416 2.121
H18 -2.294 1.364 -1.159
H19 -3.150 -0.095 -0.671
H20 -1.441 -0.182 -1.083
H21 -4.053 1.221 2.024
H22 -2.852 2.029 3.028
H23 -3.287 2.705 1.459
H24 0.297 1.687 2.236
H25 -0.414 2.844 1.122
H26 0.452 1.581 -0.809
H27 2.052 0.988 -2.032
H28 2.986 -0.453 -3.780
H29 3.221 -2.889 -3.418
H30 2.491 -3.879 -1.263
H31 1.518 -2.426 0.498

Aromatic bonds: C9:C10, C9:C14, C10:C11, C11:C12, C12:C13, C13:C14

Angles: C1–Si2–C3 110°, C1–Si2–C4 110°, C1–Si2–C5 111°, C3–Si2–C4 110°, C3–Si2–C5 109°, C4–Si2–C5 107°, Si2–C5–C6 113°, C5–C6–Cl7 111°, C5–C6–O8 108°, Cl7–C6–O8 110°, C6–O8–C9 119°, O8–C9–C10 125°, O8–C9–C14 115°, C10–C9–C14 121°, C9–C10–C11 119°, C10–C11–C12 121°, C11–C12–C13 119°, C12–C13–C14 120°, C9–C14–C13 120°